Vibrations of COCOC(=O)[C@H]1[C@@H](O)SC[C@H]1[N+](=O)[O-], C7H11NO6S (computed, gas phase, harmonic):

Frequencies (harmonic, cm-1): 37, 53, 59, 69, 95, 121, 139, 149, 180, 198, 224, 259, 298, 313, 358, 381, 408, 444, 525, 552, 562, 579, 667, 700, 738, 788, 803, 827, 892, 909, 946, 966, 977, 998, 1050, 1120, 1128, 1143, 1164, 1181, 1206, 1225, 1232, 1252, 1269, 1283, 1306, 1314, 1320, 1355, 1398, 1410, 1448, 1466, 1486, 1499, 1500, 1517, 1522, 1610, 1769, 3033, 3045, 3094, 3104, 3112, 3115, 3128, 3154, 3159, 3166, 3746
Zero-point energy: 124.7 kcal/mol
Entropy at 298.15 K (vibrations below 60 cm^-1 counted as 60): 519.5 J/(mol K)
Rotational constants (GHz): 0.917, 0.404, 0.322